## Reaction energies, calculated (gas phase, 298.15 K, ±3 kJ/mol)

reaction: type | reaction enthalpy (kJ/mol) | ΔG (kJ/mol)
C#CCCC(C=O)C(=O)O + methane, C -> C#CCCCC(=O)O + acetaldehyde, CC=O: exchange of groups with methane | 3 | -7
C#CCCC(C=O)C(=O)O + hydrogen cyanide, C#N -> C#CCCC(C(=O)O)C(O)C#N: addition of hydrogen cyanide to the carbonyl group | -58 | -12
C#CCCC(C=O)C(=O)O + methylamine, CN -> C#CCCC(C=NC)C(=O)O + water, O: imine formation with methylamine | -30 | -21
C#CCCC(C=O)C(=O)O + chlorine, ClCl -> C#CC(Cl)CC(C=O)C(=O)O + hydrogen chloride, Cl: chlorination of a saturated carbon | -112 | -109
C#CCCC(C=O)C(=O)O + hydrogen, [H][H] -> C#CCCC(CO)C(=O)O: hydrogenation of the C=O bond | -85 | -47
C#CCCC(C=O)C(=O)O + hydroxylamine, NO -> C#CCCC(C=NO)C(=O)O + water, O: oxime formation | -52 | -47
C#CCCC(C=O)C(=O)O + chlorine, ClCl -> C#CCC(Cl)C(C=O)C(=O)O + hydrogen chloride, Cl: chlorination of a saturated carbon | -115 | -112
C#CCCC(C=O)C(=O)O + methylamine, CN -> C#CCCC(C=O)C(=O)NC + water, O: condensation of the acid with methylamine | -32 | -29
C=C(C)C(C=O)CC(F)F + hydrogen, [H][H] -> CC(C)C(C=O)CC(F)F: hydrogenation of the C=C bond | -115 | -78
C=C(C)C(C=O)CC(F)F + chlorine, ClCl -> C=C(CCl)C(C=O)CC(F)F + hydrogen chloride, Cl: chlorination of a saturated carbon | -109 | -106
C=C(C)C(C=O)CC(F)F + chlorine, ClCl -> C=C(C)C(C=O)C(Cl)C(F)F + hydrogen chloride, Cl: chlorination of a saturated carbon | -103 | -99
C=C(C)C(C=O)CC(F)F + methylamine, CN -> C=C(C)C(C=NC)CC(F)F + water, O: imine formation with methylamine | -17 | -12
C=C(C)C(C=O)CC(F)F + hydrogen cyanide, C#N -> C=C(C)C(CC(F)F)C(O)C#N: addition of hydrogen cyanide to the carbonyl group | -50 | -3
C=C(C)C(C=O)CC(F)F + hydrogen bromide, Br -> CC(CBr)C(C=O)CC(F)F: addition of hydrogen bromide to the C=C bond | -58 | -12
C=C(C)C(C=O)CC(F)F + water, O -> C=C(C)C(CC(F)F)C(O)O: hydration of the carbonyl group | -29 | 23
C=C(C)C(C=O)CC(F)F + bromine, BrBr -> CC(Br)(CBr)C(C=O)CC(F)F: addition of bromine to the C=C bond | -108 | -56
C=C(C)C(C=O)CCl + methanol, CO -> C=C(C)C(CCl)C(O)OC: addition of methanol to the carbonyl group | -51 | 4
C=C(C)C(C=O)CCl + 1,3-butadiene, C=CC=C -> CC1(C(C=O)CCl)CC=CCC1: Diels-Alder reaction with 1,3-butadiene | -150 | -85
C=C(C)C(C=O)CCl + chlorine, ClCl -> C=C(C)C(Cl)(C=O)CCl + hydrogen chloride, Cl: chlorination of a saturated carbon | -116 | -110
C=C(C)C(C=O)CCl + hydroxylamine, NO -> C=C(C)C(C=NO)CCl + water, O: oxime formation | -50 | -44
C=C(C)C(C=O)CCl + methane, C -> C=C(C)CCCl + acetaldehyde, CC=O: exchange of groups with methane | 12 | 3
C=C(C)C(C=O)CCl + hydrogen chloride, Cl -> CC(C)(Cl)C(C=O)CCl: addition of hydrogen chloride to the C=C bond | -62 | -14
C=C(C)C(C=O)CCl + bromine, BrBr -> CC(Br)(CBr)C(C=O)CCl: addition of bromine to the C=C bond | -111 | -59
C=C(C)C(C=O)CCl -> C=C(C)C(=C)C=O + hydrogen chloride, Cl: loss of hydrogen chloride | 43 | 0